## Computed reaction enthalpies from bond strengths (gas phase, 298.15 K, bond dissociation enthalpies in kcal/mol, ±0.6 kcal/mol)

CC(=O)OCNC(=O)C(N)CO + hydrogen peroxide, OO -> OCO + CC(=O)OCNC(=O)C(N)O: ΔH -62.6 kcal/mol
  broken: C-C in CC(=O)OCNC(=O)C(N)CO 74.1, O-O in hydrogen peroxide, OO 50.1
  formed: C-O in OCO 98.7, C-O in CC(=O)OCNC(=O)C(N)O 88.1